# Geometry and vibrations (calculated, isolated molecules, Å, at the energy minimum)

## O=Cc1cccc(S)c1, C7H6OS

Frequencies (harmonic, cm-1): 111, 137, 156, 170, 242, 307, 411, 434, 445, 521, 656, 692, 699, 794, 909, 910, 919, 945, 996, 1014, 1019, 1108, 1122, 1186, 1230, 1302, 1342, 1414, 1471, 1507, 1628, 1637, 1756, 2720, 2937, 3181, 3187, 3194, 3208
Zero-point energy: 68.1 kcal/mol
Entropy at 298.15 K (vibrations below 60 cm^-1 counted as 60): 377.3 J/(mol K)
Rotational constants (GHz): 2.362, 0.968, 0.686

15
C7H6OS
O 2.6732 1.7307 -0.4156
C 1.9440 1.0411 -1.0904
C 0.7395 0.3521 -0.5786
C -0.0229 -0.4241 -1.4448
C -1.1552 -1.0738 -0.9648
C -1.5165 -0.9471 0.3684
C -0.7477 -0.1670 1.2406
S -1.2731 -0.0629 2.9189
C 0.3821 0.4833 0.7627
H 2.1487 0.8838 -2.1641
H 0.2682 -0.5160 -2.4828
H -1.7574 -1.6793 -1.6264
H -2.3970 -1.4535 0.7402
H -0.2869 0.7385 3.3314
H 1.0012 1.0943 1.4053

## O=[N+]([O-])c1ccc(-c2cccc(CCO)c2)cc1, C14H13NO3

Frequencies (harmonic, cm-1): 30, 35, 51, 63, 83, 97, 146, 176, 223, 245, 258, 313, 334, 337, 416, 420, 436, 470, 482, 501, 536, 544, 627, 648, 664, 708, 720, 736, 769, 811, 838, 852, 868, 875, 879, 921, 932, 968, 988, 998, 999, 1016, 1032, 1046, 1071, 1090, 1119, 1124, 1135, 1188, 1196, 1202, 1218, 1228, 1300, 1321, 1328, 1336, 1353, 1364, 1385, 1390, 1423, 1426, 1473, 1486, 1514, 1519, 1543, 1582, 1630, 1646, 1651, 1655, 3014, 3047, 3100, 3111, 3173, 3175, 3186, 3195, 3198, 3203, 3234, 3235, 3816
Zero-point energy: 153.9 kcal/mol
Entropy at 298.15 K (vibrations below 60 cm^-1 counted as 60): 528.1 J/(mol K)
Rotational constants (GHz): 1.014, 0.176, 0.155

31
C14H13NO3
O -1.6648 1.5471 -5.5778
N -2.3543 1.8290 -4.6087
O -3.4024 2.4563 -4.6575
C -1.8909 1.3807 -3.2911
C -2.6487 1.6907 -2.1729
C -2.2049 1.2600 -0.9318
C -1.0205 0.5271 -0.8039
C -0.5573 0.0699 0.5235
C -1.4698 -0.3517 1.4919
C -1.0227 -0.7773 2.7372
C 0.3356 -0.7896 3.0276
C 1.2675 -0.3712 2.0760
C 2.7416 -0.4406 2.3618
C 3.2897 -1.8416 2.1026
O 3.1345 -2.2386 0.7524
C 0.8067 0.0535 0.8317
C -0.2821 0.2367 -1.9561
C -0.7101 0.6606 -3.2052
H -3.5561 2.2625 -2.2844
H -2.7725 1.5158 -0.0484
H -2.5269 -0.3667 1.2656
H -1.7361 -1.1046 3.4801
H 0.6767 -1.1198 4.0005
H 3.2786 0.2672 1.7301
H 2.9357 -0.1767 3.4031
H 2.8047 -2.5571 2.7738
H 4.3594 -1.8651 2.2996
H 2.1937 -2.2529 0.5592
H 1.5240 0.4047 0.1005
H 0.6259 -0.3444 -1.8781
H -0.1541 0.4360 -4.1015

## O=[N+]([O-])c1ccc(-c2cccc(CO)c2)cc1, C13H11NO3

Frequencies (harmonic, cm-1): 30, 43, 50, 68, 79, 146, 175, 211, 245, 253, 264, 312, 394, 420, 423, 452, 472, 496, 535, 560, 604, 642, 663, 706, 713, 739, 767, 803, 852, 859, 875, 888, 917, 936, 988, 996, 999, 1016, 1033, 1042, 1066, 1078, 1122, 1124, 1134, 1188, 1196, 1204, 1239, 1267, 1297, 1318, 1332, 1337, 1353, 1385, 1427, 1457, 1477, 1518, 1520, 1543, 1581, 1634, 1647, 1651, 1659, 3002, 3041, 3172, 3185, 3197, 3198, 3204, 3208, 3234, 3235, 3862
Zero-point energy: 135.7 kcal/mol
Entropy at 298.15 K (vibrations below 60 cm^-1 counted as 60): 507.5 J/(mol K)
Rotational constants (GHz): 1.192, 0.201, 0.176

28
C13H11NO3
O 1.9847 -0.3168 -5.4944
N 0.8895 -0.5445 -5.0010
O -0.0724 -0.9844 -5.6142
C 0.7171 -0.2714 -3.5706
C -0.5121 -0.5262 -2.9827
C -0.6655 -0.2688 -1.6289
C 0.3930 0.2365 -0.8665
C 0.2194 0.5035 0.5769
C 0.8376 1.6011 1.1790
C 0.6632 1.8448 2.5356
C -0.1268 0.9972 3.3019
C -0.7447 -0.1059 2.7166
C -1.5565 -1.0439 3.5653
O -2.4660 -1.7536 2.7407
C -0.5697 -0.3444 1.3588
C 1.6179 0.4813 -1.4964
C 1.7892 0.2301 -2.8494
H -1.3220 -0.9094 -3.5826
H -1.6239 -0.4424 -1.1605
H 1.4312 2.2798 0.5820
H 1.1328 2.7043 2.9921
H -0.2680 1.1975 4.3565
H -2.0873 -0.4687 4.3288
H -0.8843 -1.7402 4.0772
H -2.9159 -2.4036 3.2817
H -1.0431 -1.2086 0.9158
H 2.4519 0.8506 -0.9167
H 2.7307 0.4059 -3.3450

## O=[N+]([O-])c1ccc(-c2cccc(Cl)c2)cc1, C12H8ClNO2

Frequencies (harmonic, cm-1): 39, 50, 66, 80, 149, 193, 212, 242, 289, 322, 396, 420, 427, 454, 470, 506, 536, 586, 640, 658, 702, 708, 715, 768, 804, 812, 853, 870, 876, 909, 925, 988, 996, 999, 1015, 1033, 1056, 1105, 1123, 1128, 1135, 1186, 1201, 1280, 1310, 1321, 1333, 1347, 1385, 1420, 1462, 1508, 1542, 1582, 1616, 1642, 1651, 1652, 3188, 3196, 3198, 3203, 3204, 3219, 3234, 3236
Zero-point energy: 109.2 kcal/mol
Entropy at 298.15 K (vibrations below 60 cm^-1 counted as 60): 477.4 J/(mol K)
Rotational constants (GHz): 1.398, 0.187, 0.169

24
C12H8ClNO2
O -4.4728 -0.3312 2.6036
N -3.3332 -0.5454 2.9897
O -3.0337 -0.8934 4.1225
C -2.2442 -0.3724 2.0214
C -2.5542 0.0216 0.7295
C -1.5198 0.1820 -0.1804
C -0.1922 -0.0489 0.1929
C 0.9051 0.1215 -0.7830
C 1.9887 -0.7599 -0.7998
C 3.0137 -0.5976 -1.7228
C 2.9796 0.4441 -2.6423
C 1.9007 1.3175 -2.6193
Cl 1.8436 2.6260 -3.7502
C 0.8681 1.1696 -1.7052
C 0.0810 -0.4460 1.5056
C -0.9411 -0.6103 2.4286
H -3.5836 0.1865 0.4536
H -1.7473 0.4669 -1.1979
H 2.0151 -1.5886 -0.1063
H 3.8425 -1.2908 -1.7341
H 3.7693 0.5805 -3.3654
H 0.0548 1.8809 -1.7001
H 1.1047 -0.6056 1.8132
H -0.7448 -0.9073 3.4464

## O=[N+]([O-])c1cccc(-c2ccc(Cl)cc2)c1, C12H8ClNO2

Frequencies (harmonic, cm-1): 40, 49, 57, 84, 152, 179, 224, 252, 283, 336, 381, 416, 426, 438, 480, 508, 549, 565, 640, 661, 699, 712, 729, 755, 792, 823, 843, 849, 891, 932, 952, 970, 985, 1006, 1017, 1033, 1059, 1109, 1120, 1125, 1129, 1186, 1202, 1282, 1303, 1317, 1332, 1342, 1386, 1425, 1470, 1511, 1541, 1593, 1610, 1631, 1646, 1668, 3187, 3189, 3191, 3208, 3214, 3215, 3227, 3239
Zero-point energy: 109.2 kcal/mol
Entropy at 298.15 K (vibrations below 60 cm^-1 counted as 60): 477.8 J/(mol K)
Rotational constants (GHz): 1.350, 0.192, 0.172

24
C12H8ClNO2
O -3.2514 3.3991 1.5792
N -2.6153 2.8370 0.7006
O -2.6593 3.1252 -0.4860
C -1.7300 1.7335 1.1022
C -1.6910 1.3629 2.4366
C -0.8524 0.3149 2.7937
C -0.0838 -0.3309 1.8328
C -0.1360 0.0518 0.4886
C 0.6771 -0.6409 -0.5332
C 1.2592 0.0707 -1.5847
C 2.0178 -0.5746 -2.5519
C 2.1950 -1.9490 -2.4685
Cl 3.1314 -2.7617 -3.6740
C 1.6292 -2.6808 -1.4334
C 0.8746 -2.0221 -0.4718
C -0.9777 1.1034 0.1254
H -2.2990 1.8850 3.1575
H -0.7923 0.0064 3.8270
H 0.5821 -1.1290 2.1302
H 1.1364 1.1436 -1.6396
H 2.4729 -0.0208 -3.3594
H 1.7703 -3.7505 -1.3906
H 0.4133 -2.5959 0.3203
H -1.0710 1.4227 -0.9010

## O=[N+]([O-])c1cccc(C(F)F)c1, C7H5F2NO2

Frequencies (harmonic, cm-1): 21, 46, 135, 148, 184, 268, 320, 386, 429, 461, 482, 546, 558, 655, 679, 725, 756, 821, 852, 919, 958, 965, 1012, 1018, 1096, 1112, 1130, 1138, 1186, 1256, 1309, 1341, 1386, 1395, 1408, 1476, 1523, 1598, 1638, 1674, 3090, 3204, 3218, 3238, 3239
Zero-point energy: 72.9 kcal/mol
Entropy at 298.15 K (vibrations below 60 cm^-1 counted as 60): 414.0 J/(mol K)
Rotational constants (GHz): 1.851, 0.574, 0.444

17
C7H5F2NO2
O 2.8053 -1.5653 -0.8552
N 1.7680 -1.5129 -1.4972
O 1.5841 -2.0534 -2.5771
C 0.6548 -0.7383 -0.9284
C -0.5106 -0.6058 -1.6661
C -1.5549 0.1273 -1.1186
C -1.4235 0.7051 0.1395
C -0.2432 0.5495 0.8608
C -0.0887 1.1977 2.2079
F 0.6961 0.4360 3.0091
F -1.2970 1.3198 2.8128
C 0.8154 -0.1748 0.3260
H -0.5838 -1.0694 -2.6368
H -2.4745 0.2449 -1.6721
H -2.2411 1.2648 0.5688
H 0.3561 2.1914 2.1600
H 1.7376 -0.3166 0.8668